Calculated dissociation curves of CN(C)/C=C/[SiH3] and ethane (CC), C···C (isolated molecules, molecules kept rigid in the shapes that they have in contact, zero with the same shapes far apart, machine-learned potential, ±0.1 kcal/mol):

distance (Å): interaction energy (kcal/mol)
3.22: -1.3
3.42: -2.3
3.62: -2.5
3.82: -2.4
4.02: -2.1
4.32: -1.6
4.62: -1.2
5.12: -0.7
5.62: -0.4
6.62: -0.2
7.62: -0.1
9.62: 0.0